Computed vibrations (isolated molecules, harmonic)

O=CCc1ccc(F)cc1, C8H7FO:

Harmonic vibrations (cm^-1): 23, 50, 111, 225, 290, 378, 421, 423, 440, 516, 542, 645, 724, 741, 830, 834, 848, 869, 956, 979, 1012, 1036, 1071, 1116, 1178, 1200, 1225, 1268, 1303, 1320, 1338, 1416, 1449, 1471, 1553, 1644, 1659, 1780, 2927, 3050, 3120, 3182, 3183, 3217, 3218
Zero-point energy: 339.6 kJ/mol
Entropy at 298.15 K (vibrations below 60 cm^-1 counted as 60): 390.0 J/(mol K)
Rotational constants (GHz): 3.836, 0.673, 0.610

C=C[C@@H](OC(=O)CP(C)C)P(C)C, C9H18O2P2:

Harmonic vibrations (cm^-1): 10, 26, 48, 53, 70, 99, 125, 162, 169, 180, 190, 195, 204, 222, 237, 250, 260, 280, 304, 337, 373, 439, 562, 571, 650, 684, 691, 703, 731, 733, 785, 798, 816, 837, 842, 879, 900, 911, 936, 949, 958, 966, 971, 979, 1012, 1022, 1121, 1129, 1207, 1218, 1287, 1313, 1318, 1320, 1328, 1336, 1365, 1452, 1454, 1463, 1464, 1468, 1471, 1476, 1476, 1480, 1483, 1689, 1785, 3026, 3030, 3033, 3038, 3060, 3063, 3115, 3118, 3124, 3127, 3128, 3128, 3130, 3132, 3132, 3149, 3167, 3244
Zero-point energy: 670.9 kJ/mol
Entropy at 298.15 K (vibrations below 60 cm^-1 counted as 60): 567.3 J/(mol K)
Rotational constants (GHz): 1.083, 0.322, 0.308

C1NC[C@@H]2CSC[C@@H]2N1, C6H12N2S:

Harmonic vibrations (cm^-1): 90, 167, 209, 311, 332, 380, 397, 517, 548, 644, 679, 722, 757, 760, 814, 840, 882, 921, 932, 955, 986, 1032, 1058, 1080, 1118, 1134, 1151, 1170, 1196, 1229, 1269, 1287, 1305, 1315, 1342, 1365, 1381, 1386, 1403, 1481, 1484, 1485, 1495, 1499, 1506, 3027, 3029, 3039, 3043, 3057, 3071, 3087, 3116, 3117, 3134, 3487, 3521
Zero-point energy: 488.9 kJ/mol
Entropy at 298.15 K (vibrations below 60 cm^-1 counted as 60): 364.6 J/(mol K)
Rotational constants (GHz): 2.615, 1.155, 0.993

CS(=O)(=O)/C(=C\c1ccccc1)[C@@H]1C[C@@](Cl)(S(C)(=O)=O)S1, C13H15ClO4S3:

Harmonic vibrations (cm^-1): 21, 23, 32, 49, 59, 68, 81, 126, 126, 174, 176, 188, 195, 204, 218, 219, 256, 264, 273, 296, 326, 353, 357, 373, 398, 410, 454, 467, 496, 503, 518, 519, 593, 600, 616, 632, 680, 709, 731, 741, 772, 794, 803, 852, 865, 893, 908, 945, 962, 974, 976, 978, 982, 996, 1013, 1018, 1040, 1052, 1076, 1100, 1128, 1168, 1175, 1176, 1192, 1206, 1223, 1245, 1285, 1311, 1337, 1347, 1352, 1352, 1364, 1372, 1382, 1455, 1457, 1462, 1466, 1479, 1481, 1531, 1624, 1649, 1684, 3061, 3065, 3086, 3119, 3122, 3154, 3165, 3169, 3175, 3184, 3185, 3188, 3198, 3209, 3226
Zero-point energy: 698.2 kJ/mol
Entropy at 298.15 K (vibrations below 60 cm^-1 counted as 60): 641.6 J/(mol K)
Rotational constants (GHz): 0.475, 0.120, 0.110